# Calculated electron affinities of radicals (gas phase, 298.15 K, machine-learned potential, ±0.5 kcal/mol)

radical: anion, electron affinity (kcal/mol)
- COOC=CCC[NH]: COOC=CCC[NH-], 23.0
- [NH]CCOCN: [NH-]CCOCN, 30.3
- CO[CH]C(=O)CC1CC1: CO[CH-]C(=O)CC1CC1, 34.7
- [NH]COCCN: [NH-]COCCN, 35.7
- COCC(=O)[CH]C1CC1: COCC(=O)[CH-]C1CC1, 39.3
- [CH2]C(=O)NC=CCO: [CH2-]C(=O)NC=CCO, 47.3
- [O]OC=CCO: [O-]OC=CCO, 54.2
- CC(=O)[N]C=CCO: CC(=O)[N-]C=CCO, 65.8